Deprotonation enthalpies, calculated (isolated molecules, 298.15 K, ±2 kJ/mol)

C=CCC(=O)OC[N+](=O)[O-]:

ion formed: atom, deprotonation enthalpy (kJ/mol)
- C=C[CH-]C(=O)OC[N+](=O)[O-]: C, 1429.8
- C=CCC(=O)O[CH-][N+](=O)[O-]: C, 1458.3

CCS(=O)(=O)NCBr:

- C[CH-]S(=O)(=O)NCBr: C, 1526.1

CC(=O)NC1(OCc2cccc3cccnc23)CCCCNC1:

- CC(=O)[N-]C1(OCc2cccc3cccnc23)CCCCNC1: N, 1474.0
- [CH2-]C(=O)NC1(OCc2cccc3cccnc23)CCCCNC1: C, 1545.9
- CC(=O)NC1(OCc2cccc3cccnc23)CCCC[N-]C1: N, 1572.5

COC1(C(C)c2ncc(C(=O)O)nn2)C(O)CCN1CC(F)F:

- COC1(C(C)c2ncc(C(=O)[O-])nn2)C(O)CCN1CC(F)F: O, 1362.3
- COC1(C(C)c2ncc(C(=O)O)nn2)C([O-])CCN1CC(F)F: O, 1464.6

CC(C)Nc1nnsn1:

- CC(C)[N-]c1nnsn1: N, 1465.0

CC(C)c1ccc2nc(Cl)[nH]c2c1:

- CC(C)c1ccc2nc(Cl)[n-]c2c1: N, 1389.8